## Reaction enthalpies from bond strengths, computed (isolated molecules, 298.15 K, bond dissociation enthalpies in kJ/mol, from a machine-learned potential, ±1.9 kJ/mol)

O=C(F)CCCO + N → NC(=O)CCCO + F; broken C-F in O=C(F)CCCO 511, N-H in N 449; formed C-N in NC(=O)CCCO 418, F-H in F 570; ΔH 960 - 988 = -28 kJ/mol

O=C(F)CF + ClCl → O=C(F)C(F)Cl + Cl; broken C-H in O=C(F)CF 390, Cl-Cl in ClCl 242; formed C-Cl in O=C(F)C(F)Cl 306, H-Cl in Cl 431; ΔH 632 - 737 = -105 kJ/mol

O=C(O)C(=O)CCO + Br → O=C(Br)C(=O)CCO + O; broken C-O in O=C(O)C(=O)CCO 449, Br-H in Br 365; formed C-Br in O=C(Br)C(=O)CCO 273, O-H in O 496; ΔH 814 - 769 = 45 kJ/mol

O=C(O)C(=O)C[SiH3] + F → O=C(F)C[SiH3] + O=CO; broken C-C in O=C(O)C(=O)C[SiH3] 341, F-H in F 570; formed C-F in O=C(F)C[SiH3] 506, C-H in O=CO 412; ΔH 911 - 918 = -7 kJ/mol

O=C(O)CC(=O)F + CCl → CCC(=O)F + O=C(O)Cl; broken C-C in O=C(O)CC(=O)F 353, C-Cl in CCl 350; formed C-C in CCC(=O)F 364, C-Cl in O=C(O)Cl 352; ΔH 703 - 716 = -13 kJ/mol